**Chain link cut from zinc oxide, Zn10O10, computed**

Root-mean-square spreads of the atoms along three axes (Å): as cut 4.1 × 2.5 × 0.8, relaxed 5.4 × 2.2 × 0.3

Energy released: 17.8 eV, ±2%

* * *

**Horse cut from potassium bromide, K27Br27, heated, 1.5 ps at each temperature**

| temperature (K) | bonds left from before heating | pieces | outcome |
| --- | --- | --- | --- |
| 300 | 100% | 1 | bends but holds |
| 700 | 98% | 1 | holds its shape |
| 1100 | 91% | 1 | bends but holds |
| 1600 | 67% | 1 | loses its order |
| 2200 | 49% | 1 | loses its order |

* * *

**Pretzel cut from calcium oxide, Ca25O25, heated, 1.5 ps at each temperature**

temperature (K)  bonds left from before heating  pieces  outcome
300              100%                            1       bends but holds
700              99%                             1       folds up
1100             99%                             1       folds up
1600             96%                             1       folds up
2200             92%                             1       bends but holds

Relaxed (Å):
O (-0.10, -2.84, 2.23); Ca (0.60, -3.25, 4.05); Ca (1.47, -3.84, 1.20); O (2.24, -4.29, 3.29); O (3.52, -4.14, 0.50); Ca (4.25, -4.61, 2.52); Ca (5.47, -3.41, -0.07); O (6.16, -3.80, 1.95); O (6.84, -1.71, -0.28); Ca (7.69, -2.22, 1.91); Ca (7.51, 4.82, 0.87); O (8.10, 4.44, 2.86); Ca (8.95, -1.76, -1.07); O (9.78, -2.23, 1.02); O (9.20, 0.42, -0.59); Ca (9.99, -0.02, 1.50); Ca (7.04, 0.48, 0.15); O (7.84, 0.02, 2.21); O (7.29, 2.69, 0.50); Ca (7.96, 2.23, 2.67); Ca (11.21, -4.64, -2.93); O (9.93, -3.55, -1.82); Ca (9.46, 2.60, -0.22); O (10.11, 2.22, 1.91); O (9.61, 4.81, 0.14); Ca (10.23, 4.47, 2.42); O (12.37, -5.19, -1.38); Ca (11.00, -3.98, 0.27); Ca (11.36, 6.17, -0.10); O (11.48, 6.33, 2.21); Ca (13.64, -5.89, 0.20); O (12.44, -4.89, 1.69); O (11.58, 8.35, -0.16); Ca (11.54, 8.53, 1.97); O (15.40, -5.19, 1.20); Ca (14.19, -4.46, 2.90); Ca (16.78, -3.53, 1.41); O (15.77, -3.02, 3.31); O (13.69, 6.03, -0.09); Ca (13.71, 6.30, 2.34); Ca (13.72, 8.25, -0.19); O (13.68, 8.48, 1.93); O (17.42, -1.45, 1.29); Ca (16.79, -1.11, 3.38); Ca (17.36, 0.70, 0.89); O (17.01, 1.01, 3.04); O (16.58, 2.73, 0.54); Ca (16.49, 3.07, 2.73); Ca (15.04, 4.27, 0.24); O (15.00, 4.56, 2.37)